## Calculated enthalpies of homolysis (isolated molecules, 298.15 K, from a machine-learned potential, ±0.5 kcal/mol)

### [N-]=[N+]=NC(=O)CC(F)F

bond: radicals formed | enthalpy of homolysis (kcal/mol)
C-F: [N-]=[N+]=NC(=O)C[CH]F + [F] (fluorine atom) | 120.9
C-H: [N-]=[N+]=NC(=O)C[C](F)F + [H] (hydrogen atom) | 103.0
C-H: [N-]=[N+]=NC(=O)[CH]C(F)F + [H] (hydrogen atom) | 97.4
C-C: [N-]=[N+]=N[C]=O + [CH2]C(F)F | 90.1
C-C: [CH2]C(=O)N=[N+]=[N-] + F[CH]F | 89.0
C-N: [N]=[N+]=[N-] + O=[C]CC(F)F | 79.1

### CS(=O)CSCC(F)F

C-F: CS(=O)CSC[CH]F + [F] (fluorine atom) | 119.9
C-H: [CH2]S(=O)CSCC(F)F + [H] (hydrogen atom) | 102.4
C-H: CS(=O)CSC[C](F)F + [H] (hydrogen atom) | 100.7
C-H: CS(=O)CS[CH]C(F)F + [H] (hydrogen atom) | 96.0
C-H: CS(=O)[CH]SCC(F)F + [H] (hydrogen atom) | 93.6
C-C: [CH2]SCS(C)=O + F[CH]F | 89.0
C-S: CS(=O)C[S] + [CH2]C(F)F | 76.8
C-S: [CH2]S(C)=O + FC(F)C[S] | 75.3
C-S: [CH3] (methyl radical) + O=[S]CSCC(F)F | 56.1
C-S: C[S]=O + [CH2]SCC(F)F | 48.4

### C[N+](C)([O-])CCC=O

C-H: [CH2][N+](C)([O-])CCC=O + [H] (hydrogen atom) | 102.0
C-H: C[N+](C)([O-])[CH]CC=O + [H] (hydrogen atom) | 100.6
C-H: C[N+](C)([O-])C[CH]C=O + [H] (hydrogen atom) | 91.6
C-H: C[N+](C)([O-])CC[C]=O + [H] (hydrogen atom) | 90.1
C-C: [CH2][N+](C)(C)[O-] + [CH2]C=O | 84.9
C-C: [CH2]C[N+](C)(C)[O-] + [CH]=O (formyl radical) | 84.6

### N#CC1=CC(C2CCC2)C1

C-C: [C]#N + [C]1=CC(C2CCC2)C1 | 134.2
C-H: N#CC1=[C]C(C2CCC2)C1 + [H] (hydrogen atom) | 112.6
C-H: N#CC1=CC(C2[CH]CC2)C1 + [H] (hydrogen atom) | 100.2
C-H: N#CC1=CC(C2C[CH]C2)C1 + [H] (hydrogen atom) | 99.9
C-H: N#CC1=CC([C]2CCC2)C1 + [H] (hydrogen atom) | 98.0
C-H: N#CC1=CC(C2CCC2)[CH]1 + [H] (hydrogen atom) | 92.9
C-H: N#CC1=C[C](C2CCC2)C1 + [H] (hydrogen atom) | 84.3
C-C: N#CC1=C[CH]C1 + [CH]1CCC1 | 78.9

### C=CC1CCC=C1[Si](C)(C)C

C-H: C=CC1CC[C]=C1[Si](C)(C)C + [H] (hydrogen atom) | 111.9
C-H: [CH]=CC1CCC=C1[Si](C)(C)C + [H] (hydrogen atom) | 111.2
C-H: C=[C]C1CCC=C1[Si](C)(C)C + [H] (hydrogen atom) | 108.1
C-Si: C=CC1[C]=CCC1 + C[Si](C)C | 107.0
C-H: [CH2][Si](C)(C)C1=CCCC1C=C + [H] (hydrogen atom) | 101.4
C-H: C=CC1[CH]CC=C1[Si](C)(C)C + [H] (hydrogen atom) | 97.3
C-Si: C=CC1CCC=C1[Si](C)C + [CH3] (methyl radical) | 91.4
C-C: [CH]=C (vinyl radical) + C[Si](C)(C)C1=CCC[CH]1 | 86.6
C-H: C=CC1C[CH]C=C1[Si](C)(C)C + [H] (hydrogen atom) | 85.5
C-H: C=C[C]1CCC=C1[Si](C)(C)C + [H] (hydrogen atom) | 74.3

### C1NC2CCC3CCC32O1

C-H: C1NC2CC[C]3CCC32O1 + [H] (hydrogen atom) | 102.2
C-H: [CH]1CC23OCNC2CCC13 + [H] (hydrogen atom) | 98.7
C-H: [CH]1CC2CCC3NCOC123 + [H] (hydrogen atom) | 97.8
C-H: [CH]1CC2NCOC23CCC13 + [H] (hydrogen atom) | 95.8
C-H: [CH]1CC2CCC23OCNC13 + [H] (hydrogen atom) | 95.7
C-H: C1N[C]2CCC3CCC23O1 + [H] (hydrogen atom) | 94.8
C-H: [CH]1NC2CCC3CCC32O1 + [H] (hydrogen atom) | 91.8
N-H: C1[N]C2CCC3CCC32O1 + [H] (hydrogen atom) | 91.0

### COCS(=O)(=O)O

O-H: COCS([O])(=O)=O + [H] (hydrogen atom) | 110.0
C-H: [CH2]OCS(=O)(=O)O + [H] (hydrogen atom) | 98.3
C-H: CO[CH]S(=O)(=O)O + [H] (hydrogen atom) | 96.3
O-S: COC[S](=O)=O + [OH] (hydroxyl radical) | 88.6
C-O: C[O] (methoxy radical) + [CH2]S(=O)(=O)O | 86.4
C-O: [CH3] (methyl radical) + [O]CS(=O)(=O)O | 86.2
C-S: [CH2]OC + O=[S](=O)O | 73.2

### CC(=O)c1cccc(OCC(C)C)c1

C-H: CC(=O)c1cc[c]c(OCC(C)C)c1 + [H] (hydrogen atom) | 113.5
C-H: CC(=O)c1[c]ccc(OCC(C)C)c1 + [H] (hydrogen atom) | 112.9
C-H: CC(=O)c1c[c]cc(OCC(C)C)c1 + [H] (hydrogen atom) | 112.8
C-H: CC(=O)c1[c]c(OCC(C)C)ccc1 + [H] (hydrogen atom) | 112.6
C-O: CC(=O)c1c[c]ccc1 + CC(C)C[O] | 102.8
C-H: [CH2]C(C)COc1cccc(C(C)=O)c1 + [H] (hydrogen atom) | 101.9
C-C: C[C]=O (acetyl radical) + CC(C)COc1c[c]ccc1 | 98.3
C-H: C[C](C)COc1cccc(C(C)=O)c1 + [H] (hydrogen atom) | 97.9
C-H: CC(=O)c1cccc(O[CH]C(C)C)c1 + [H] (hydrogen atom) | 97.2
C-H: [CH2]C(=O)c1cccc(OCC(C)C)c1 + [H] (hydrogen atom) | 97.0
C-C: C[CH]COc1cccc(C(C)=O)c1 + [CH3] (methyl radical) | 89.4
C-C: [CH2]Oc1cccc(C(C)=O)c1 + C[CH]C (isopropyl radical) | 87.7
C-C: [CH3] (methyl radical) + CC(C)COc1cccc([C]=O)c1 | 85.1
C-O: CC(=O)c1cccc([O])c1 + [CH2]C(C)C | 69.4